Calculated bond dissociation enthalpies (isolated molecules, 298.15 K, some bonds left out, ±2 kJ/mol)

**CP(C)CC(=O)Cc1ccc(Cl)cc1**

bond: radicals formed | bond dissociation enthalpy (kJ/mol)
C-P: C[P]C + [CH2]C(=O)Cc1ccc(Cl)cc1 | 289
C-C: CP(C)C[C]=O + [CH2]c1ccc(Cl)cc1 | 298
C-P: [CH3] + C[P]CC(=O)Cc1ccc(Cl)cc1 | 310
C-C: [CH2]P(C)C + O=[C]Cc1ccc(Cl)cc1 | 339
C-H: CP(C)CC(=O)[CH]c1ccc(Cl)cc1 + [H] | 350
C-H: CP(C)[CH]C(=O)Cc1ccc(Cl)cc1 + [H] | 372
C-Cl: CP(C)CC(=O)Cc1cc[c]cc1 + [Cl] | 406
C-H: [CH2]P(C)CC(=O)Cc1ccc(Cl)cc1 + [H] | 410
C-C: [CH2]C(=O)CP(C)C + Clc1cc[c]cc1 | 410
C-H: CP(C)CC(=O)Cc1[c]cc(Cl)cc1 + [H] | 473
C-H: CP(C)CC(=O)Cc1c[c]c(Cl)cc1 + [H] | 478

**CS(=O)(=O)CC(=O)CC(=O)O**

C-S: C[S](=O)=O + [CH2]C(=O)CC(=O)O | 275
C-S: [CH3] + O=C(O)CC(=O)C[S](=O)=O | 311
C-C: CS(=O)(=O)C[C]=O + [CH2]C(=O)O | 343
C-C: [CH2]C(=O)CS(C)(=O)=O + O=[C]O | 357
C-C: [CH2]S(C)(=O)=O + O=[C]CC(=O)O | 367
C-H: CS(=O)(=O)CC(=O)[CH]C(=O)O + [H] | 392
C-H: CS(=O)(=O)[CH]C(=O)CC(=O)O + [H] | 418
C-H: [CH2]S(=O)(=O)CC(=O)CC(=O)O + [H] | 438
C-O: CS(=O)(=O)CC(=O)C[C]=O + [OH] | 458
O-H: CS(=O)(=O)CC(=O)CC([O])=O + [H] | 467

**CS(=O)(=O)CC(=O)CC(=O)OO**

O-O: CS(=O)(=O)CC(=O)CC([O])=O + [OH] | 195
C-S: C[S](=O)=O + [CH2]C(=O)CC(=O)OO | 271
C-S: [CH3] + O=C(CC(=O)OO)C[S](=O)=O | 311
C-C: CS(=O)(=O)C[C]=O + [CH2]C(=O)OO | 339
C-O: CS(=O)(=O)CC(=O)C[C]=O + [O]O | 341
C-C: [CH2]S(C)(=O)=O + O=[C]CC(=O)OO | 365
C-H: CS(=O)(=O)CC(=O)[CH]C(=O)OO + [H] | 391
O-H: CS(=O)(=O)CC(=O)CC(=O)O[O] + [H] | 406
C-H: CS(=O)(=O)[CH]C(=O)CC(=O)OO + [H] | 410
C-H: [CH2]S(=O)(=O)CC(=O)CC(=O)OO + [H] | 438

**CS(=O)(=O)CC(=O)CC(F)(F)F**

C-S: C[S](=O)=O + [CH2]C(=O)CC(F)(F)F | 268
C-S: [CH3] + O=C(C[S](=O)=O)CC(F)(F)F | 312
C-C: [CH2]S(C)(=O)=O + O=[C]CC(F)(F)F | 359
C-C: CS(=O)(=O)C[C]=O + [CH2]C(F)(F)F | 360
C-C: [CH2]C(=O)CS(C)(=O)=O + F[C](F)F | 381
C-H: CS(=O)(=O)CC(=O)[CH]C(F)(F)F + [H] | 413
C-H: CS(=O)(=O)[CH]C(=O)CC(F)(F)F + [H] | 415
C-H: [CH2]S(=O)(=O)CC(=O)CC(F)(F)F + [H] | 438
C-F: CS(=O)(=O)CC(=O)C[C](F)F + [F] | 528

**CS(=O)(=O)CC(=O)CC(N)=O**

C-S: C[S](=O)=O + [CH2]C(=O)CC(N)=O | 271
C-S: [CH3] + NC(=O)CC(=O)C[S](=O)=O | 310
C-C: [CH2]C(=O)CS(C)(=O)=O + N[C]=O | 342
C-C: CS(=O)(=O)C[C]=O + [CH2]C(N)=O | 353
C-C: [CH2]S(C)(=O)=O + NC(=O)C[C]=O | 364
C-H: CS(=O)(=O)CC(=O)[CH]C(N)=O + [H] | 387
C-H: CS(=O)(=O)[CH]C(=O)CC(N)=O + [H] | 409
C-N: CS(=O)(=O)CC(=O)C[C]=O + [NH2] | 421
C-H: [CH2]S(=O)(=O)CC(=O)CC(N)=O + [H] | 439
N-H: CS(=O)(=O)CC(=O)CC([NH])=O + [H] | 477

**CS(=O)(=O)CC(=O)CC1CC1**

C-S: C[S](=O)=O + [CH2]C(=O)CC1CC1 | 278
C-S: [CH3] + O=C(CC1CC1)C[S](=O)=O | 311
C-C: CS(=O)(=O)C[C]=O + [CH2]C1CC1 | 356
C-C: [CH2]S(C)(=O)=O + O=[C]CC1CC1 | 362
C-H: CS(=O)(=O)CC(=O)[CH]C1CC1 + [H] | 365
C-C: [CH2]C(=O)CS(C)(=O)=O + [CH]1CC1 | 390
C-H: CS(=O)(=O)[CH]C(=O)CC1CC1 + [H] | 417
C-H: [CH2]S(=O)(=O)CC(=O)CC1CC1 + [H] | 438
C-H: CS(=O)(=O)CC(=O)C[C]1CC1 + [H] | 446
C-H: CS(=O)(=O)CC(=O)CC1[CH]C1 + [H] | 456